Acidities of N#CCOCS, calculated (isolated molecules, 298.15 K, machine-learned potential, ±0.4 kcal/mol):

ion formed	atom	deprotonation enthalpy (kcal/mol)
N#CCOC[S-]	S	338.7
N#C[CH-]OCS	C	367.7